Computed forces (±0.009 eV/Å), one bond to hydrogen stretched or pressed. Atoms in the order of the SMILES, hydrogens last

| molecule | bond | relaxed length (Å) | length (Å) | force on H, away from its neighbour (eV/Å) | energy above the relaxed shape (eV) |
| --- | --- | --- | --- | --- | --- |
| C=CCC(C)=[N+]=[N-] | C5–H15 | 1.088 | 1.198 | -2.708 | 0.166 |
| Cc1ccc(/N=C/C=C\CF)cc1 | C1–H14 | 1.089 | 0.959 | 6.375 | 0.368 |
| CS(=O)(=O)/C=N/OC(=O)Cc1ccc(Cl)cc1 | C5–H21 | 1.086 | 0.956 | 6.514 | 0.372 |
| COCC[C@@H](CN)c1ccccc1 | C11–H28 | 1.081 | 1.405 | -4.764 | 1.041 |
| CC(=O)CC(=O)/C=C/P(C)C | C7–H17 | 1.084 | 1.408 | -4.760 | 1.043 |
| CCc1ccc(C(C)=O)[nH]1 | C1–H13 | 1.090 | 1.199 | -2.630 | 0.159 |
| O=C=C(CCl)B(O)O | O7–H11 | 0.956 | 1.243 | -6.007 | 1.186 |